# Isomers, calculated (gas phase, 298.15 K)

## C12H20OS (±0.2 kcal/mol)

| isomer | enthalpy above the lowest of these (kcal/mol) |
| --- | --- |
| C1CC[C@@]23CCCO[C@@H]2CCS[C@H]3C1 | 7.5 |
| C1CC[C@@]23CCCO[C@H]2CCS[C@H]3C1 | 0.0 |
| C1CC[C@@]23CCCO[C@@H]2CCS[C@@H]3C1 | 1.5 |
| C1CC[C@@]23CCCO[C@H]2CCS[C@@H]3C1 | 10.6 |

## C10H20O2 (±0.5 kcal/mol)

| isomer | enthalpy above the lowest of these (kcal/mol) |
| --- | --- |
| COC(CC1CC1)(OC)C(C)C | 44.0 |
| CC[C@@H](O)CC(=O)CC(C)(C)C | 0.0 |
| CCCC(=O)C[C@@H](O)C(C)(C)C | 0.3 |

## C12H18N6O (±0.8 kcal/mol)

| isomer | enthalpy above the lowest of these (kcal/mol) |
| --- | --- |
| C[C@@H](NN)Oc1cnc2c(CN)cc(NN)cc2c1 | 16.7 |
| CNc1cncnc1/N=N/CC(=O)NC1CCCC1 | 0.0 |

## C16H24N2O5 (±0.3 kcal/mol)

| isomer | enthalpy above the lowest of these (kcal/mol) |
| --- | --- |
| COC(=O)[C@@]1(C(=O)N[C@@H]2CCOC2)[C@@H]2CCCC[C@@H]2[C@@H]1C(N)=O | 3.3 |
| COC(=O)[C@@]1(C(=O)N[C@@H]2CCOC2)[C@H]2CCCC[C@H]2[C@@H]1C(N)=O | 0.0 |
| COC(=O)[C@@]1(C(=O)N[C@@H]2CCOC2)[C@H](C(N)=O)[C@@H]2CCCC[C@@H]21 | 3.0 |
| COC(=O)[C@@]1(C(=O)N[C@@H]2CCOC2)[C@@H]2CCCC[C@H]2[C@H]1C(N)=O | 4.6 |